Tautomers (calculated, isolated molecules, 298.15 K, ±0.5 kcal/mol):

tautomer A: tautomer B | ΔH (A to B) (kcal/mol) | ΔG (A to B) (kcal/mol) | B at equilibrium (%)
- NC(=O)C1=C(O)OC(=C(O)O)C1: NC(=O)C1CC(C(=O)O)OC1=O | -35.8 | -33.9 | >99
- N=C(O)C1CC(C(=O)O)OC1=O: NC(=O)C1CC(C(=O)O)OC1=O | -13.8 | -14.2 | >99
- N=C(O)C1=C(O)OC(C(=O)O)C1: NC(=O)C1CC(C(=O)O)OC1=O | -26.8 | -27.5 | >99
- NC(=O)C1CC(=C(O)O)OC1=O: NC(=O)C1CC(C(=O)O)OC1=O | -24.5 | -23.4 | >99
- N=C(O)C1=C(O)OC(C(N)=O)C1: NC(=O)C1CC(C(N)=O)C(=O)O1 | -25.3 | -25.7 | >99
- N=C(O)C1CC(C(=N)O)C(=O)O1: NC(=O)C1CC(C(N)=O)C(=O)O1 | -25.7 | -26.3 | >99
- N=C(O)C1CC(=C(N)O)OC1=O: NC(=O)C1CC(C(N)=O)C(=O)O1 | -38.2 | -37.9 | >99
- N=C(O)C1=C(O)OC(=C(N)O)C1: NC(=O)C1CC(C(N)=O)C(=O)O1 | -50.6 | -50.8 | >99
- NC(=O)C1=C(O)OC(C2CC2)C1: NC(=O)C1CC(C2CC2)OC1=O | -12.4 | -12.3 | >99
- N=C(O)C1=C(O)OC(C2CC2)C1: NC(=O)C1CC(C2CC2)OC1=O | -26.9 | -27.3 | >99
- NC(O)=C1CC(C2CC2)OC1=O: NC(=O)C1CC(C2CC2)OC1=O | -10.1 | -10.5 | >99
- N=C(O)C1CC(C2CC2)OC1=O: NC(=O)C1CC(C2CC2)OC1=O | -13.5 | -14.1 | >99
- N=C(O)C1CC(C=O)=C(O)O1: NC(=O)C1CC(C=O)C(=O)O1 | -20.6 | -21.8 | >99
- NC(=O)C1CC(C=O)=C(O)O1: NC(=O)C1CC(C=O)C(=O)O1 | -7.8 | -8.7 | >99
- NC(O)=C1CC(C=O)C(=O)O1: NC(=O)C1CC(C=O)C(=O)O1 | -25.0 | -24.9 | >99
- NC(O)=C1CC(=CO)C(=O)O1: NC(=O)C1CC(C=O)C(=O)O1 | -23.4 | -24.1 | >99
- NC(O)=C1CC(Cc2ccccc2)C(=O)O1: NC(=O)C1CC(Cc2ccccc2)C(=O)O1 | -25.9 | -25.4 | >99
- N=C(O)C1CC(Cc2ccccc2)C(=O)O1: NC(=O)C1CC(Cc2ccccc2)C(=O)O1 | -13.2 | -12.9 | >99
- NC(O)=C1CC(Cc2ccccc2)=C(O)O1: NC(=O)C1CC(Cc2ccccc2)C(=O)O1 | -49.7 | -48.0 | >99
- N=C(O)C1CC(Cc2ccccc2)=C(O)O1: NC(=O)C1CC(Cc2ccccc2)C(=O)O1 | -37.4 | -36.0 | >99
- N=C(O)C1CC(Cc2ccccc2)OC1=O: NC(=O)C1CC(Cc2ccccc2)OC1=O | -14.3 | -14.0 | >99
- N=C(O)C1=C(O)OC(Cc2ccccc2)C1: NC(=O)C1CC(Cc2ccccc2)OC1=O | -27.5 | -27.8 | >99
- NC(O)=C1CC(Cc2ccccc2)OC1=O: NC(=O)C1CC(Cc2ccccc2)OC1=O | -10.3 | -10.7 | >99
- NC(=O)C1=C(O)OC(Cc2ccccc2)C1: NC(=O)C1CC(Cc2ccccc2)OC1=O | -13.2 | -13.3 | >99
- NC(O)=C1CC(Cl)C(=O)O1: NC(=O)C1CC(Cl)C(=O)O1 | -25.2 | -25.1 | >99
- N=C(O)C1CC(Cl)C(=O)O1: NC(=O)C1CC(Cl)C(=O)O1 | -12.8 | -13.0 | >99
- N=C(O)C1CC(Cl)=C(O)O1: NC(=O)C1CC(Cl)C(=O)O1 | -35.1 | -35.1 | >99
- NC(O)=C1CC(Cl)=C(O)O1: NC(=O)C1CC(Cl)C(=O)O1 | -47.5 | -46.9 | >99
- NC(=O)C1=C(O)OC(F)C1: NC(=O)C1CC(F)OC1=O | -12.4 | -12.5 | >99
- N=C(O)C1=C(O)OC(F)C1: NC(=O)C1CC(F)OC1=O | -26.5 | -27.0 | >99
- N=C(O)C1CC(F)OC1=O: NC(=O)C1CC(F)OC1=O | -14.5 | -14.6 | >99
- NC(O)=C1CC(F)OC1=O: NC(=O)C1CC(F)OC1=O | -9.3 | -9.6 | >99
- N=C1CC(=C(N)O)OC1O: NC(=O)C1CC(N)C(=O)O1 | -45.1 | -45.0 | >99
- N=C1CC(C(=N)O)OC1O: NC(=O)C1CC(N)C(=O)O1 | -32.2 | -32.4 | >99
- N=C1CC(C(N)=O)OC1O: NC(=O)C1CC(N)C(=O)O1 | -18.6 | -19.0 | >99
- NC(O)=C1CC(N)=C(O)O1: NC(=O)C1CC(N)C(=O)O1 | -49.9 | -49.1 | >99
- NC(=O)C1=C(O)OC(N)C1: NC(=O)C1CC(N)OC1=O | -12.5 | -11.4 | >99
- N=C(O)C1CC(N)OC1=O: NC(=O)C1CC(N)OC1=O | -14.8 | -14.6 | >99
- NC(O)=C1CC(N)OC1=O: NC(=O)C1CC(N)OC1=O | -10.4 | -10.3 | >99
- N=C(O)C1=C(O)OC(N)C1: NC(=O)C1CC(N)OC1=O | -27.0 | -26.9 | >99
- NC(O)=C1CC(O)=C(O)O1: NC(=O)C1CC(O)C(=O)O1 | -52.0 | -51.2 | >99
- N=C(O)C1CC(O)=C(O)O1: NC(=O)C1CC(O)C(=O)O1 | -39.2 | -39.2 | >99
- N=C(O)C1CC(=O)C(O)O1: NC(=O)C1CC(O)C(=O)O1 | -27.0 | -27.1 | >99
- NC(=O)C1CC(=O)C(O)O1: NC(=O)C1CC(O)C(=O)O1 | -13.7 | -13.7 | >99
- NC(O)=C1CC(S)=C(O)O1: NC(=O)C1CC(S)C(=O)O1 | -44.6 | -44.1 | >99
- NC(O)=C1C=C(S)C(O)O1: NC(=O)C1CC(S)C(=O)O1 | -41.5 | -41.0 | >99
- NC(=O)C1C=C(S)C(O)O1: NC(=O)C1CC(S)C(=O)O1 | -21.0 | -20.8 | >99
- NC(=O)C1CC(S)=C(O)O1: NC(=O)C1CC(S)C(=O)O1 | -19.3 | -19.2 | >99